Geometry (calculated, isolated molecules, Å, at the energy minimum)

**CS(=O)(=O)[C@@H]1CC[C@@H](CCO)C1=O, C8H14O4S**

Rotational constants (GHz): 1.462, 0.459, 0.398

27
C8H14O4S
C -1.720 2.687 1.310
S -0.656 2.538 -0.087
O -1.440 2.142 -1.222
O 0.163 3.712 -0.161
C 0.418 1.161 0.329
C 1.451 0.961 -0.785
C 0.803 -0.058 -1.737
C 0.025 -1.009 -0.824
C 0.886 -2.193 -0.346
C 0.283 -2.985 0.809
O -1.075 -3.317 0.592
C -0.384 -0.141 0.347
O -1.205 -0.426 1.191
H -2.420 3.479 1.053
H -2.234 1.744 1.470
H -1.126 2.969 2.175
H 0.835 1.387 1.310
H 2.361 0.555 -0.342
H 1.714 1.897 -1.274
H 0.119 0.459 -2.408
H 1.544 -0.583 -2.337
H -0.878 -1.406 -1.285
H 1.026 -2.847 -1.207
H 1.877 -1.838 -0.047
H 0.824 -3.924 0.919
H 0.393 -2.432 1.745
H -1.585 -2.531 0.812

**CCCC(=O)NCS, C5H11NOS**

Rotational constants (GHz): 2.674, 0.988, 0.860

19
C5H11NOS
C 0.543 0.827 -1.919
C 0.776 1.742 -0.725
C -0.218 1.480 0.405
C -0.009 0.099 0.982
O 1.046 -0.241 1.491
N -1.069 -0.757 0.903
C -0.895 -2.133 1.281
S 0.067 -3.134 0.101
H 1.254 1.032 -2.717
H 0.649 -0.222 -1.640
H -0.461 0.964 -2.325
H 1.783 1.598 -0.334
H 0.693 2.785 -1.031
H -1.243 1.601 0.049
H -0.060 2.189 1.218
H -1.820 -0.521 0.280
H -0.397 -2.168 2.244
H -1.868 -2.609 1.359
H 1.230 -2.533 0.378

**O=Cc1ccc2ccc(Cl)cc2n1, C10H6ClNO**

Rotational constants (GHz): 2.011, 0.359, 0.304

19
C10H6ClNO
O 1.780 1.169 3.884
C 1.407 1.581 2.811
C 0.833 0.702 1.753
C 0.706 -0.688 1.978
C 0.177 -1.458 0.981
C -0.222 -0.843 -0.229
C -0.780 -1.565 -1.310
C -1.157 -0.922 -2.459
C -0.985 0.476 -2.562
Cl -1.475 1.254 -4.026
C -0.448 1.213 -1.543
C -0.055 0.559 -0.350
N 0.475 1.318 0.647
H 1.464 2.644 2.531
H 1.030 -1.095 2.924
H 0.059 -2.527 1.098
H -0.908 -2.636 -1.219
H -1.585 -1.463 -3.290
H -0.315 2.282 -1.621

**CC(=O)[C@@H](O)/C=C\C(=O)[Si](C)(C)C, C9H16O3Si**

Rotational constants (GHz): 1.402, 0.317, 0.299

29
C9H16O3Si
C 2.820 1.582 1.359
C 1.990 2.811 1.176
O 2.390 3.928 1.426
C 0.551 2.661 0.664
O -0.044 3.927 0.570
C 0.524 2.010 -0.686
C 0.253 0.727 -0.974
C -0.125 -0.309 0.015
O 0.178 -0.207 1.204
Si -1.152 -1.862 -0.472
C -1.500 -1.884 -2.306
C -2.727 -1.762 0.516
C -0.128 -3.332 0.039
H 2.254 0.828 1.903
H 3.049 1.156 0.381
H 3.741 1.838 1.872
H 0.029 2.031 1.391
H 0.625 4.549 0.892
H 0.704 2.704 -1.500
H 0.211 0.433 -2.016
H -2.105 -2.755 -2.564
H -0.581 -1.937 -2.890
H -2.050 -0.996 -2.619
H -2.499 -1.672 1.578
H -3.331 -2.659 0.371
H -3.327 -0.901 0.223
H 0.797 -3.393 -0.534
H 0.132 -3.257 1.095
H -0.679 -4.261 -0.112

**CC(=O)[C@@H]1NC[C@@H](S(N)(=O)=O)CS1, C6H12N2O3S2**

Rotational constants (GHz): 1.629, 0.318, 0.294

25
C6H12N2O3S2
C 0.129 -0.588 4.103
C -0.516 0.183 2.988
O -1.487 0.886 3.141
C 0.101 0.033 1.603
N -0.238 1.149 0.788
C 0.208 1.071 -0.589
C -0.287 -0.170 -1.340
S 0.313 -0.174 -3.018
N -0.395 1.162 -3.665
O 1.724 0.059 -2.983
O -0.237 -1.321 -3.668
C 0.180 -1.459 -0.672
S -0.516 -1.603 0.989
H 0.309 -1.619 3.800
H 1.098 -0.139 4.325
H -0.499 -0.553 4.987
H 1.187 -0.055 1.676
H -1.224 1.358 0.881
H -0.122 1.971 -1.104
H 1.300 1.062 -0.601
H -1.376 -0.168 -1.420
H -1.056 0.911 -4.386
H 0.299 1.822 -3.985
H 1.270 -1.488 -0.625
H -0.166 -2.330 -1.225

**CC(=O)[C@@H]1NC[C@H](S(N)(=O)=O)CS1, C6H12N2O3S2**

Rotational constants (GHz): 1.212, 0.391, 0.365

25
C6H12N2O3S2
C 0.729 0.351 3.596
C -0.195 0.485 2.417
O -0.645 1.546 2.055
C -0.511 -0.832 1.687
N 0.686 -1.239 0.977
C 1.007 -0.420 -0.186
C -0.112 -0.381 -1.237
S 0.491 0.537 -2.641
N -0.763 0.462 -3.702
O 1.575 -0.210 -3.199
O 0.648 1.901 -2.247
C -1.391 0.230 -0.686
S -2.026 -0.768 0.684
H 1.018 1.336 3.949
H 1.604 -0.234 3.319
H 0.212 -0.184 4.394
H -0.719 -1.587 2.446
H 0.596 -2.209 0.701
H 1.210 0.600 0.146
H 1.919 -0.811 -0.632
H -0.304 -1.386 -1.619
H -0.504 -0.044 -4.537
H -1.132 1.381 -3.900
H -1.217 1.248 -0.344
H -2.176 0.228 -1.440